Computed enthalpies of isomers (isolated molecules, 298.15 K, ±0.3 kcal/mol)

C6H10FNO:

isomer: ΔH relative to the lowest isomer listed (kcal/mol)
CC#CC[C@](N)(O)CF: 33.5
CC(C)C[C@](O)(F)C#N: 3.9
C#CCC[C@](N)(O)CF: 37.6
CC(=O)N/C=C(\C)CF: 0.0
COC/C=C/C=N/CF: 38.4

C13H24N2S2:

C1CS[C@H](NC[C@H]2CSCC[C@H]3CNC[C@H]32)C1: 4.5
C1CS[C@H](NC[C@H]2CSCC[C@H]3CNC[C@@H]32)C1: 0.0
C1CS[C@H](NC[C@H]2CSCC[C@@H]3CNC[C@@H]23)C1: 0.2
C1CS[C@H](NC[C@H]2CSCC[C@@H]3CNC[C@H]23)C1: 1.1